Computed conformers (isolated molecules, atoms numbered as in the SMILES, hydrogens last, machine-learned potential, ±0.1 kcal/mol):

O=C(Nc1nsc(Br)n1)N[C@@H]1CCN[C@@H](B(O)O/C=N\O)O1

conformer: shape | ΔE (kcal/mol)
1: O1-C2-N3-C4 -172°; C2-N3-C4-N5 -6°; O1-C2-N10-C11 16°; C2-N10-C11-C12 -158°; N14-C15-B16-O17 14°; hydrogen bond N10-H···N5 1.96 Å; hydrogen bond O17-H···N14 2.14 Å | 0.00
2: O1-C2-N3-C4 -4°; C2-N3-C4-N5 141°; O1-C2-N10-C11 8°; C2-N10-C11-C12 -172°; N14-C15-B16-O17 120°; hydrogen bond O17-H···O1 1.86 Å | 3.79
3: O1-C2-N3-C4 174°; C2-N3-C4-N5 -176°; O1-C2-N10-C11 -13°; C2-N10-C11-C12 55°; N14-C15-B16-O17 154°; N10 on C11 equatorial; B16 on C15 axial; hydrogen bond N10-H···N9 1.94 Å | 4.22
4: O1-C2-N3-C4 -6°; C2-N3-C4-N5 140°; O1-C2-N10-C11 161°; C2-N10-C11-C12 -167°; N14-C15-B16-O17 9°; hydrogen bond N3-H···O22 2.06 Å; hydrogen bond O17-H···O21 1.90 Å | 4.24
5: O1-C2-N3-C4 -3°; C2-N3-C4-N5 140°; O1-C2-N10-C11 8°; C2-N10-C11-C12 -171°; N14-C15-B16-O17 111°; hydrogen bond O17-H···O1 1.87 Å | 4.70

O=C(Nc1nsc(Br)n1)N[C@@H]1CCN[C@H](B(O)O/C=N\O)O1

1: O1-C2-N3-C4 176°; C2-N3-C4-N5 1°; O1-C2-N10-C11 -10°; C2-N10-C11-C12 58°; N14-C15-B16-O17 -120°; N10 on C11 equatorial; B16 on C15 equatorial; hydrogen bond N10-H···N5 1.95 Å; hydrogen bond O17-H···O22 2.10 Å | 0.00
2: O1-C2-N3-C4 -175°; C2-N3-C4-N5 -4°; O1-C2-N10-C11 13°; C2-N10-C11-C12 -155°; N14-C15-B16-O17 113°; N10 on C11 equatorial; B16 on C15 equatorial; hydrogen bond N10-H···N5 1.97 Å | 0.56
3: O1-C2-N3-C4 -173°; C2-N3-C4-N5 -6°; O1-C2-N10-C11 14°; C2-N10-C11-C12 -153°; N14-C15-B16-O17 108°; N10 on C11 equatorial; B16 on C15 equatorial; hydrogen bond N10-H···N5 1.96 Å | 2.88
4: O1-C2-N3-C4 -167°; C2-N3-C4-N5 -145°; O1-C2-N10-C11 -150°; C2-N10-C11-C12 151°; N14-C15-B16-O17 -168°; N10 on C11 equatorial; B16 on C15 equatorial; hydrogen bond O17-H···N5 2.04 Å | 5.24
5: O1-C2-N3-C4 -2°; C2-N3-C4-N5 139°; O1-C2-N10-C11 11°; C2-N10-C11-C12 -161°; N14-C15-B16-O17 -141°; N10 on C11 equatorial; B16 on C15 equatorial; hydrogen bond O17-H···O22 2.14 Å | 5.43

O=C(Nc1nsc2cc3c(cc12)CCCCN3)[C@@H]1CCCCCN1

1: O1-C2-N3-C4 -8°; C2-N3-C4-N5 -141°; O1-C2-C18-C19 -46°; hydrogen bond N3-H···N24 2.07 Å | 0.00
2: O1-C2-N3-C4 10°; C2-N3-C4-N5 138°; O1-C2-C18-C19 -81° | 1.99
3: O1-C2-N3-C4 0°; C2-N3-C4-N5 -16°; O1-C2-C18-C19 -68°; hydrogen bond N3-H···N24 2.04 Å | 4.43
4: O1-C2-N3-C4 0°; C2-N3-C4-N5 14°; O1-C2-C18-C19 -33°; hydrogen bond N3-H···N24 2.05 Å | 5.05
5: O1-C2-N3-C4 179°; C2-N3-C4-N5 6°; O1-C2-C18-C19 93° | 5.11

O=C(Nc1occc1O[C@@H]1CCNCNC1)n1cnnc1

1: O1-C2-N3-C4 -8°; C2-N3-C4-O5 67°; C7-C8-O9-C10 84°; C8-O9-C10-C11 -170°; O1-C2-N17-C18 175°; hydrogen bond N3-H···N15 2.13 Å | 0.00
2: O1-C2-N3-C4 0°; C2-N3-C4-O5 -76°; C7-C8-O9-C10 175°; C8-O9-C10-C11 -78°; O1-C2-N17-C18 -152° | 0.70
3: O1-C2-N3-C4 -5°; C2-N3-C4-O5 116°; C7-C8-O9-C10 -46°; C8-O9-C10-C11 -134°; O1-C2-N17-C18 -168° | 2.61
4: O1-C2-N3-C4 -5°; C2-N3-C4-O5 101°; C7-C8-O9-C10 -49°; C8-O9-C10-C11 -69°; O1-C2-N17-C18 169° | 2.79
5: O1-C2-N3-C4 3°; C2-N3-C4-O5 -88°; C7-C8-O9-C10 -18°; C8-O9-C10-C11 -71°; O1-C2-N17-C18 14° | 3.15

O=C(Nc1oncc1C(=O)O)N[C@@]12NCCC[C@@H]1NCN2

1: O1-C2-N3-C4 2°; C2-N3-C4-O5 4°; C7-C8-C9-O10 180°; C8-C9-O11-H24 180°; O1-C2-N12-C13 -7°; hydrogen bond N3-H···O10 2.03 Å; hydrogen bond N14-H···O1 2.24 Å | 0.00
2: O1-C2-N3-C4 -2°; C2-N3-C4-O5 -5°; C7-C8-C9-O10 -180°; C8-C9-O11-H24 -180°; O1-C2-N12-C13 153°; N12 on C13 equatorial; N21 on C13 axial; N19 on C18 equatorial; hydrogen bond N3-H···O10 2.23 Å; hydrogen bond N3-H···N14 1.96 Å | 0.98
3: O1-C2-N3-C4 14°; C2-N3-C4-O5 131°; C7-C8-C9-O10 18°; C8-C9-O11-H24 13°; O1-C2-N12-C13 158°; N12 on C13 equatorial; N21 on C13 axial; N19 on C18 equatorial; hydrogen bond N3-H···N14 1.93 Å; hydrogen bond O11-H···O1 1.65 Å | 1.26
4: O1-C2-N3-C4 179°; C2-N3-C4-O5 -1°; C7-C8-C9-O10 -180°; C8-C9-O11-H24 -180°; O1-C2-N12-C13 -17°; hydrogen bond N3-H···O10 2.14 Å; hydrogen bond N14-H···O1 2.07 Å | 2.53
5: O1-C2-N3-C4 -3°; C2-N3-C4-O5 -14°; C7-C8-C9-O10 -179°; C8-C9-O11-H24 180°; O1-C2-N12-C13 13°; N12 on C13 equatorial; N21 on C13 axial; N19 on C18 equatorial; hydrogen bond N3-H···O10 2.05 Å; hydrogen bond N14-H···O1 2.10 Å | 3.74

O=C(Nc1oncc1C(=O)O)N[C@@]12NCCC[C@H]1NCN2

1: O1-C2-N3-C4 174°; C2-N3-C4-O5 3°; C7-C8-C9-O10 -180°; C8-C9-O11-H24 -180°; O1-C2-N12-C13 -15°; N12 on C13 axial; N21 on C13 equatorial; N19 on C18 equatorial; hydrogen bond N3-H···O10 2.15 Å; hydrogen bond N14-H···O1 2.20 Å | 0.00
2: O1-C2-N3-C4 -179°; C2-N3-C4-O5 -2°; C7-C8-C9-O10 1°; C8-C9-O11-H24 -180°; O1-C2-N12-C13 -13°; N12 on C13 axial; N21 on C13 equatorial; N19 on C18 equatorial; hydrogen bond N14-H···O1 2.17 Å | 1.17
3: O1-C2-N3-C4 4°; C2-N3-C4-O5 21°; C7-C8-C9-O10 -1°; C8-C9-O11-H24 180°; O1-C2-N12-C13 -152°; N12 on C13 axial; N21 on C13 equatorial; N19 on C18 equatorial; hydrogen bond N3-H···N21 1.97 Å | 2.63
4: O1-C2-N3-C4 -2°; C2-N3-C4-O5 4°; C7-C8-C9-O10 -180°; C8-C9-O11-H24 -180°; O1-C2-N12-C13 -18°; N12 on C13 axial; N21 on C13 equatorial; N19 on C18 equatorial; hydrogen bond N3-H···O10 2.04 Å; hydrogen bond N14-H···O1 2.18 Å | 2.66